Computed positions (nm), displacements from the relaxed shape (nm), forces (kJ/mol/nm, ±9) and work on the way back, half of force times distance (kJ/mol), a distorted molecule. Atoms in the order of the SMILES, hydrogens last

C#C[C@H](F)CCN

C1: at (0.1274, -0.1921, 0.2379); moved by (0.0049, 0.0131, -0.0003); force (1437, -1887, 3718); work (9.4)
C2: at (0.0769, -0.1657, 0.1354); moved by (-0.0003, -0.0061, -0.0010); force (-2161, 2707, -4633); work (5.6)
C3: at (0.0207, -0.0925, 0.0093); moved by (-0.0006, 0.0074, -0.0060); force (613, -8429, 2862); work (40.0)
F4: at (0.0782, -0.1631, -0.0960); moved by (-0.0012, -0.0030, 0.0003); force (142, 321, -724); work (0.7)
C5: at (0.0491, 0.0380, 0.0077); moved by (0.0025, -0.0115, -0.0003); force (698, 8564, -347); work (48.3)
C6: at (-0.0258, 0.1098, -0.1107); moved by (-0.0030, -0.0030, 0.0009); force (2507, 375, -293); work (4.5)
N7: at (-0.1671, 0.1022, -0.0925); moved by (0.0007, 0.0010, 0.0044); force (-850, -418, -861); work (2.4)
H8: at (0.1567, -0.2453, 0.3262); moved by (-0.0057, 0.0012, -0.0013); force (121, 430, -200); work (0.0)
H9: at (-0.0811, -0.1182, 0.0076); moved by (0.0046, 0.0014, -0.0016); force (-1438, 77, -212); work (3.1)
H10: at (0.0169, 0.0965, 0.0960); moved by (0.0067, 0.0020, -0.0046); force (-304, -902, 29); work (2.0)
H11: at (0.1552, 0.0630, 0.0113); moved by (0.0010, -0.0032, 0.0078); force (139, -356, -589); work (1.7)
H12: at (0.0102, 0.0550, -0.2016); moved by (0.0038, -0.0045, 0.0004); force (-818, 547, 477); work (2.7)
H13: at (0.0100, 0.2167, -0.1214); moved by (-0.0020, 0.0006, 0.0005); force (-45, -1063, 205); work (0.2)
H14: at (-0.2009, 0.1692, -0.0259); moved by (0.0004, 0.0035, 0.0008); force (78, 213, 296); work (-0.5)
H15: at (-0.2111, 0.1266, -0.1809); moved by (0.0034, 0.0012, 0.0023); force (-122, -180, 272); work (0.0)

Sum of the work: 119.9 kJ/mol. Energy above the relaxed shape: 113.9 kJ/mol